Calculated reaction enthalpies from bond strengths (gas phase, 298.15 K, bond dissociation enthalpies in kJ/mol, ±1.9 kJ/mol)

CP(C)CCC=O + methane, C -> propanal, CCC=O + CP(C)C
Broken: C-C in CP(C)CCC=O 325, C-H in methane, C 438
Formed: C-C in propanal, CCC=O 349, C-H in CP(C)C 408
ΔH = 763 - 757 = 6 kJ/mol